Bonds broken and formed, calculated (gas phase, 298.15 K, bond dissociation enthalpies in kJ/mol, from a machine-learned potential, ±2 kJ/mol)

CC(C)(C)C1CCCC1OO + C → CO + CC(C)(C)C1CCCC1O: ΔH -196.5 kJ/mol
  broken: O-O in CC(C)(C)C1CCCC1OO 182.9, C-H in C 438.0
  formed: O-C in CO 384.1, O-H in CC(C)(C)C1CCCC1O 433.3